# Enthalpies of homolysis (calculated, gas phase, 298.15 K, some bonds left out, ±2 kJ/mol)

## Cc1cocc1C=O

bond	radicals formed	enthalpy of homolysis (kJ/mol)
C-C	methyl radical, [CH3] + O=Cc1[c]coc1	472
C-C	Cc1[c]coc1 + formyl radical, [CH]=O	445
C-H	[CH2]c1cocc1C=O + hydrogen atom, [H]	381
C-H	Cc1[c]occ1C=O + hydrogen atom, [H]	504
C-H	Cc1co[c]c1C=O + hydrogen atom, [H]	499
C-H	Cc1cocc1[C]=O + hydrogen atom, [H]	377

## CC(C)CC=NCC1CC1

bond	radicals formed	enthalpy of homolysis (kJ/mol)
C-C	methyl radical, [CH3] + C[CH]CC=NCC1CC1	371
C-C	isopropyl radical, C[CH]C + [CH2]C=NCC1CC1	324
C-C	[CH2]C(C)C + [CH]=NCC1CC1	379
C-N	CC(C)CC=[N] + [CH2]C1CC1	303
C-C	[CH2]N=CCC(C)C + [CH]1CC1	368
C-H	[CH2]C(C)CC=NCC1CC1 + hydrogen atom, [H]	426
C-H	C[C](C)CC=NCC1CC1 + hydrogen atom, [H]	406
C-H	CC(C)[CH]C=NCC1CC1 + hydrogen atom, [H]	369
C-H	CC(C)C[C]=NCC1CC1 + hydrogen atom, [H]	404
C-H	CC(C)CC=N[CH]C1CC1 + hydrogen atom, [H]	351
C-H	CC(C)CC=NC[C]1CC1 + hydrogen atom, [H]	450
C-H	CC(C)CC=NCC1[CH]C1 + hydrogen atom, [H]	455

## CC(=O)OOC(=O)Cc1ccccc1

bond	radicals formed	enthalpy of homolysis (kJ/mol)
C-O	acetyl radical, C[C]=O + [O]OC(=O)Cc1ccccc1	360
O-O	CC([O])=O + [O]C(=O)Cc1ccccc1	146
C-O	CC(=O)O[O] + O=[C]Cc1ccccc1	357
C-C	[CH2]C(=O)OOC(C)=O + phenyl radical, [c]1ccccc1	414
C-H	[CH2]C(=O)OOC(=O)Cc1ccccc1 + hydrogen atom, [H]	416
C-H	CC(=O)OOC(=O)[CH]c1ccccc1 + hydrogen atom, [H]	354
C-H	CC(=O)OOC(=O)Cc1[c]cccc1 + hydrogen atom, [H]	472
C-H	CC(=O)OOC(=O)Cc1c[c]ccc1 + hydrogen atom, [H]	472
C-H	CC(=O)OOC(=O)Cc1cc[c]cc1 + hydrogen atom, [H]	472